Computed positions (Å) and forces (kJ/mol/Å, ±0.9), one bond to hydrogen stretched or pressed. Atoms in the order of the SMILES, hydrogens last

molecule             bond    relaxed length (Å)  length (Å)  force on H, away from its neighbour (kJ/mol/Å)  energy above the relaxed shape (kJ/mol)
CC[C@@H](C=O)/C=C/N  C1–H10  1.092               1.310       -375.2                                          50.3

CC[C@@H](C=O)/C=C/N:

atom  x (Å)   y (Å)   z (Å)   Fx (kJ/mol/Å)  Fy (kJ/mol/Å)  Fz (kJ/mol/Å)
C1    0.783   1.438   1.566   -227.1         211.4          -39.1
C2    1.335   1.044   0.204   -18.7          20.5           -1.5
C3    0.266   0.455   -0.709  -1.0           -3.3           -1.8
C4    0.786   0.229   -2.113  -3.0           -0.9           -1.9
O5    1.937   0.359   -2.453  1.5            0.2            0.1
C6    -0.284  -0.852  -0.213  0.4            -1.0           1.2
C7    -1.588  -1.088  -0.036  0.0            1.2            -0.3
N8    -2.158  -2.310  0.308   2.5            -1.7           1.4
H9    0.365   0.577   2.086   -16.4          12.9           -2.6
H10   -0.170  2.328   1.444   272.3          -255.5         37.1
H11   1.562   1.868   2.193   -12.2          15.8           -0.9
H12   1.781   1.908   -0.289  0.4            -1.6           0.6
H13   2.138   0.314   0.317   0.0            -1.0           6.0
H14   -0.573  1.156   -0.806  2.4            0.5            1.5
H15   0.018   -0.106  -2.836  1.4            0.9            1.6
H16   0.437   -1.642  -0.021  -0.1           -0.1           -0.3
H17   -2.309  -0.300  -0.220  -0.4           0.1            0.3
H18   -1.507  -2.986  0.675   -2.0           1.6            -0.9
H19   -2.981  -2.241  0.882   0.0            0.0            -0.7